A distorted molecule: calculated positions (Å), relaxed positions (Å), forces (eV/Å, ±0.009) and work on the way back, half of force times distance (eV); atoms in the order of the SMILES, hydrogens last

**C=CO[C@H](Br)/C=C\c1ccccc1**

24
positions, relaxed positions, forces, work
C 1.44 1.75 -2.96 1.44 1.75 -2.96 0.07 0.91 -0.35 0.00
C 1.20 0.52 -3.41 1.20 0.52 -3.41 0.53 7.30 -4.09 0.00
O 1.13 -0.50 -2.77 1.12 -0.64 -2.68 -0.69 -9.64 6.87 0.99
C 1.20 -0.55 -1.31 1.20 -0.55 -1.31 0.33 1.08 -1.17 0.00
Br 3.10 -0.29 -0.75 3.10 -0.29 -0.75 -0.28 -0.08 -0.17 0.00
C 0.71 -1.82 -0.73 0.71 -1.82 -0.73 -0.01 -0.03 -0.83 0.00
C -0.11 -1.94 0.32 -0.11 -1.94 0.32 -0.02 0.16 0.00 0.00
C -0.64 -0.86 1.16 -0.64 -0.86 1.16 0.02 -0.02 -0.02 0.00
C 0.13 0.24 1.56 0.13 0.24 1.56 0.01 0.03 0.01 0.00
C -0.41 1.24 2.35 -0.41 1.24 2.35 -0.03 -0.03 0.00 0.00
C -1.74 1.17 2.76 -1.74 1.17 2.76 0.02 -0.02 -0.01 0.00
C -2.52 0.07 2.39 -2.52 0.07 2.39 0.06 -0.02 -0.03 0.00
C -1.97 -0.93 1.61 -1.97 -0.93 1.61 -0.02 0.02 0.03 0.00
H 1.46 2.55 -3.67 1.46 2.55 -3.67 0.02 0.06 0.06 0.00
H 1.66 1.97 -1.93 1.66 1.97 -1.93 0.01 -0.02 0.01 0.00
H 1.02 0.31 -4.45 1.02 0.31 -4.45 0.02 0.40 -0.38 0.00
H 0.69 0.33 -0.93 0.69 0.33 -0.93 -0.03 -0.04 0.03 0.00
H 1.02 -2.71 -1.27 1.02 -2.71 -1.27 0.00 -0.06 0.03 0.00
H -0.46 -2.93 0.56 -0.46 -2.93 0.56 0.05 -0.02 0.01 0.00
H 1.18 0.28 1.29 1.18 0.28 1.29 -0.01 0.00 0.00 0.00
H 0.20 2.08 2.66 0.20 2.08 2.66 0.01 0.01 0.01 0.00
H -2.16 1.95 3.38 -2.16 1.95 3.38 0.00 0.01 0.00 0.00
H -3.54 0.00 2.72 -3.54 0.00 2.72 -0.04 0.00 0.01 0.00
H -2.57 -1.79 1.32 -2.57 -1.79 1.32 -0.01 -0.01 -0.01 0.00

Sum of the work: 0.99 eV. Energy above the relaxed shape: 0.85 eV